**Conformers, computed (gas phase, atoms numbered as in the SMILES, hydrogens last, machine-learned potential, ±0.004 eV)**

**CC(=O)NC[C@](O)(C#N)[Si](C)(C)C**

| conformer | shape | ΔE (eV) |
| --- | --- | --- |
| 1 | C1-C2-N4-C5 179°; C2-N4-C5-C6 -67°; N4-C5-C6-O7 81°; C5-C6-O7-H20 -35°; C5-C6-Si10-C11 -176°; hydrogen bond O7-H···O3 1.79 Å | 0.000 |
| 2 | C1-C2-N4-C5 -177°; C2-N4-C5-C6 -68°; N4-C5-C6-O7 81°; C5-C6-O7-H20 -35°; C5-C6-Si10-C11 -56°; hydrogen bond O7-H···O3 1.79 Å | 0.001 |
| 3 | C1-C2-N4-C5 173°; C2-N4-C5-C6 72°; N4-C5-C6-O7 -80°; C5-C6-O7-H20 32°; C5-C6-Si10-C11 169°; hydrogen bond O7-H···O3 1.80 Å | 0.105 |
| 4 | C1-C2-N4-C5 177°; C2-N4-C5-C6 83°; N4-C5-C6-O7 -59°; C5-C6-O7-H20 -13°; C5-C6-Si10-C11 173°; hydrogen bond O7-H···O3 1.90 Å | 0.116 |
| 5 | C1-C2-N4-C5 -172°; C2-N4-C5-C6 -126°; N4-C5-C6-O7 60°; C5-C6-O7-H20 -45°; C5-C6-Si10-C11 -180° | 0.124 |

**O=S(=O)(C1CCNCC1)[C@H]1CCCCS[C@H]2NCCCC[C@H]12**

| conformer | shape | ΔE (eV) |
| --- | --- | --- |
| 1 | O1-S2-C4-C5 -60°; O1-S2-C10-C11 -68°; S2 on C4 equatorial | 0.000 |
| 2 | O1-S2-C4-C5 48°; O1-S2-C10-C11 42°; S2 on C4 equatorial | 0.029 |
| 3 | O1-S2-C4-C5 10°; O1-S2-C10-C11 29°; S2 on C4 axial | 0.083 |
| 4 | O1-S2-C4-C5 -40°; O1-S2-C10-C11 43°; S2 on C4 equatorial | 0.088 |
| 5 | O1-S2-C4-C5 -54°; O1-S2-C10-C11 162°; S2 on C4 axial | 0.110 |

**O=S(=O)(C1CCNCC1)[C@H]1CCCCS[C@H]2NCCCC[C@@H]12**

| conformer | shape | ΔE (eV) |
| --- | --- | --- |
| 1 | O1-S2-C4-C5 -58°; O1-S2-C10-C11 178°; S2 on C4 equatorial | 0.000 |
| 2 | O1-S2-C4-C5 175°; O1-S2-C10-C11 -103°; S2 on C4 equatorial | 0.035 |
| 3 | O1-S2-C4-C5 74°; O1-S2-C10-C11 -180° | 0.046 |
| 4 | O1-S2-C4-C5 -178°; O1-S2-C10-C11 -49° | 0.082 |
| 5 | O1-S2-C4-C5 78°; O1-S2-C10-C11 -86° | 0.108 |